Heats of reaction (calculated, gas phase, 298.15 K, machine-learned potential, ±3 kJ/mol)

| reaction | heat of reaction (kJ/mol) |
| --- | --- |
| COC(=O)CC(=O)CCl + C#N = COC(=O)CC(O)(C#N)CCl | -58 |
| COC(=O)CC(=O)CCl + CN = CN=C(CCl)CC(=O)OC + O | -8 |
| COC(=O)CC(=O)CCl + C = CCC(=O)CCl + COC=O | 32 |
| COC(=O)CC(=O)CCl + ClCl = O=C(CCl)CC(=O)OCCl + Cl | -115 |
| COC(=O)CC(=O)CCl + O = CO + O=C(O)CC(=O)CCl | 23 |
| COC(=O)CC(=O)CCl + O = COC(=O)CC(=O)CO + Cl | 11 |
| COC(=O)CC(=O)CCl + ClCl = COC(=O)C(Cl)C(=O)CCl + Cl | -92 |
| COC(=O)CC(=O)CCl + NO = COC(=O)CC(CCl)=NO + O | -52 |
| COC(=O)CC(=O)Cc1ccccc1 + O[N+](=O)[O-] = COC(=O)CC(=O)Cc1ccc([N+](=O)[O-])cc1 + O | -127 |
| COC(=O)CC(=O)Cc1ccccc1 + C = COC(=O)CC(C)=O + Cc1ccccc1 | 14 |
| COC(=O)CC(=O)Cc1ccccc1 + C = CCC(=O)OC + O=CCc1ccccc1 | 36 |
| COC(=O)CC(=O)Cc1ccccc1 + ClCl = COC(=O)CC(=O)Cc1ccccc1Cl + Cl | -127 |
| COC(=O)CC(=O)Cc1ccccc1 + CO = COC(=O)CC(O)(Cc1ccccc1)OC | -52 |
| COC(=O)CC(=O)Cc1ccccc1 + O = COC(=O)CC(O)(O)Cc1ccccc1 | -41 |
| COC(=O)CC(=O)Cc1ccccc1 + ClCl = COC(=O)CC(=O)Cc1cccc(Cl)c1 + Cl | -126 |
| COC(=O)CC(=O)Cc1ccccc1 + C#N = COC(=O)CC(O)(C#N)Cc1ccccc1 | -58 |
| COC(=O)CC(=O)c1ccccc1 + ClCl = COC(=O)CC(=O)c1ccc(Cl)cc1 + Cl | -122 |
| COC(=O)CC(=O)c1ccccc1 + O = CO + O=C(O)CC(=O)c1ccccc1 | 21 |
| COC(=O)CC(=O)c1ccccc1 + NO = COC(=O)CC(=NO)c1ccccc1 + O | -44 |
| COC(=O)CC(=O)c1ccccc1 + [H][H] = COC(=O)CC(O)c1ccccc1 | -68 |
| COC(=O)CC(=O)c1ccccc1 + ClCl = O=C(CC(=O)c1ccccc1)OCCl + Cl | -118 |
| COC(=O)CC(=O)c1ccccc1 + ClCl = COC(=O)C(Cl)C(=O)c1ccccc1 + Cl | -97 |
| COC(=O)CC(=O)c1ccccc1 + O[N+](=O)[O-] = COC(=O)CC(=O)c1ccccc1[N+](=O)[O-] + O | -105 |
| COC(=O)CC(=O)c1ccccc1 + O = COC(=O)CC(O)(O)c1ccccc1 | -31 |
| COC(=O)CC(C)(C)C + ClCl = CC(C)(C)CC(=O)OCCl + Cl | -120 |
| COC(=O)CC(C)(C)C + ClCl = COC(=O)CC(C)(C)CCl + Cl | -123 |
| COC(=O)CC(C)(C)C + C = CCC(C)(C)C + COC=O | 41 |
| COC(=O)CC(C)(C)C + O = CC(C)(C)CC(=O)O + CO | 21 |
| COC(=O)CC(C)(C)C + C = CC + COC(=O)CC(C)C | 18 |